## Bonds broken and formed, calculated (gas phase, 298.15 K, bond dissociation enthalpies in kJ/mol, from a machine-learned potential, ±2 kJ/mol)

Fc1cc(F)c(S)cn1 + chloromethane, CCl -> fluoromethane, CF + Fc1cc(Cl)ncc1S
Broken: F-C in Fc1cc(F)c(S)cn1 527.3, C-Cl in chloromethane, CCl 349.7
Formed: F-C in fluoromethane, CF 461.5, C-Cl in Fc1cc(Cl)ncc1S 388.8
ΔH = 877.0 - 850.3 = 26.7 kJ/mol